Computed bond dissociation enthalpies (gas phase, 298.15 K, machine-learned potential, ±2 kJ/mol)

C#CCOC(=S)CCCl:

| bond | radicals formed | bond dissociation enthalpy (kJ/mol) |
| --- | --- | --- |
| C-C | [C]#C + [CH2]OC(=S)CCCl | 506.9 |
| C-O | C#C[CH2] + [O]C(=S)CCCl | 210.7 |
| C-O | C#CC[O] + S=[C]CCCl | 396.4 |
| C-C | C#CCO[C]=S + [CH2]CCl | 372.4 |
| C-C | C#CCOC([CH2])=S + [CH2]Cl | 324.3 |
| C-Cl | C#CCOC(=S)C[CH2] + [Cl] | 354.7 |
| C-H | [C]#CCOC(=S)CCCl + [H] | 560.3 |
| C-H | C#C[CH]OC(=S)CCCl + [H] | 369.0 |
| C-H | C#CCOC(=S)[CH]CCl + [H] | 372.3 |
| C-H | C#CCOC(=S)C[CH]Cl + [H] | 411.4 |

C#CCOC(=S)CCF:

| bond | radicals formed | bond dissociation enthalpy (kJ/mol) |
| --- | --- | --- |
| C-C | [C]#C + [CH2]OC(=S)CCF | 504.6 |
| C-O | C#C[CH2] + [O]C(=S)CCF | 207.9 |
| C-O | C#CC[O] + FCC[C]=S | 398.4 |
| C-C | C#CCO[C]=S + [CH2]CF | 374.2 |
| C-C | C#CCOC([CH2])=S + [CH2]F | 335.4 |
| C-F | C#CCOC(=S)C[CH2] + [F] | 469.6 |
| C-H | [C]#CCOC(=S)CCF + [H] | 558.5 |
| C-H | C#C[CH]OC(=S)CCF + [H] | 366.8 |
| C-H | C#CCOC(=S)[CH]CF + [H] | 370.2 |
| C-H | C#CCOC(=S)C[CH]F + [H] | 417.0 |

C=C(C)CC(=S)OCc1ccco1:

| bond | radicals formed | bond dissociation enthalpy (kJ/mol) |
| --- | --- | --- |
| C-C | C=[C]CC(=S)OCc1ccco1 + [CH3] | 424.9 |
| C-C | C=[C]C + [CH2]C(=S)OCc1ccco1 | 368.8 |
| C-C | [CH2]C(=C)C + S=[C]OCc1ccco1 | 317.6 |
| C-O | C=C(C)C[C]=S + [O]Cc1ccco1 | 401.2 |
| C-O | C=C(C)CC([O])=S + [CH2]c1ccco1 | 194.5 |
| C-C | [CH2]OC(=S)CC(=C)C + [c]1ccco1 | 462.4 |
| C-H | [CH]=C(C)CC(=S)OCc1ccco1 + [H] | 469.5 |
| C-H | [CH2]C(=C)CC(=S)OCc1ccco1 + [H] | 372.2 |
| C-H | C=C(C)[CH]C(=S)OCc1ccco1 + [H] | 343.3 |
| C-H | C=C(C)CC(=S)O[CH]c1ccco1 + [H] | 359.8 |
| C-H | C=C(C)CC(=S)OCc1[c]cco1 + [H] | 503.3 |
| C-H | C=C(C)CC(=S)OCc1c[c]co1 + [H] | 502.5 |
| C-H | C=C(C)CC(=S)OCc1cc[c]o1 + [H] | 501.2 |

C=C(C)COC(=S)CCCO:

| bond | radicals formed | bond dissociation enthalpy (kJ/mol) |
| --- | --- | --- |
| C-C | C=[C]COC(=S)CCCO + [CH3] | 424.5 |
| C-C | C=[C]C + [CH2]OC(=S)CCCO | 409.6 |
| C-O | [CH2]C(=C)C + [O]C(=S)CCCO | 215.2 |
| C-O | C=C(C)C[O] + OCCC[C]=S | 405.5 |
| C-C | C=C(C)CO[C]=S + [CH2]CCO | 380.4 |
| C-C | [CH2]C(=S)OCC(=C)C + [CH2]CO | 338.5 |
| C-C | [CH2]CC(=S)OCC(=C)C + [CH2]O | 370.6 |
| C-O | [CH2]CCC(=S)OCC(=C)C + [OH] | 400.9 |
| C-H | [CH]=C(C)COC(=S)CCCO + [H] | 471.1 |
| C-H | [CH2]C(=C)COC(=S)CCCO + [H] | 373.9 |
| C-H | C=C(C)[CH]OC(=S)CCCO + [H] | 358.6 |
| C-H | C=C(C)COC(=S)[CH]CCO + [H] | 373.1 |
| C-H | C=C(C)COC(=S)C[CH]CO + [H] | 415.8 |
| C-H | C=C(C)COC(=S)CC[CH]O + [H] | 403.4 |
| O-H | C=C(C)COC(=S)CCC[O] + [H] | 445.1 |

C=C(C)COC(=S)CNC(C)=O:

| bond | radicals formed | bond dissociation enthalpy (kJ/mol) |
| --- | --- | --- |
| C-C | C=[C]COC(=S)CNC(C)=O + [CH3] | 427.0 |
| C-C | C=[C]C + [CH2]OC(=S)CNC(C)=O | 411.8 |
| C-O | [CH2]C(=C)C + CC(=O)NCC([O])=S | 217.3 |
| C-O | C=C(C)C[O] + CC(=O)NC[C]=S | 405.4 |
| C-C | C=C(C)CO[C]=S + [CH2]NC(C)=O | 349.4 |
| C-N | [CH2]C(=S)OCC(=C)C + CC([NH])=O | 359.4 |
| C-N | C=C(C)COC(=S)C[NH] + C[C]=O | 404.0 |
| C-C | C=C(C)COC(=S)CN[C]=O + [CH3] | 373.2 |
| C-H | [CH]=C(C)COC(=S)CNC(C)=O + [H] | 471.6 |
| C-H | [CH2]C(=C)COC(=S)CNC(C)=O + [H] | 375.0 |
| C-H | C=C(C)[CH]OC(=S)CNC(C)=O + [H] | 358.4 |
| C-H | C=C(C)COC(=S)[CH]NC(C)=O + [H] | 326.2 |
| N-H | C=C(C)COC(=S)C[N]C(C)=O + [H] | 456.5 |
| C-H | [CH2]C(=O)NCC(=S)OCC(=C)C + [H] | 412.1 |

C=C(C)COC(=S)Cc1ccco1:

| bond | radicals formed | bond dissociation enthalpy (kJ/mol) |
| --- | --- | --- |
| C-C | C=[C]COC(=S)Cc1ccco1 + [CH3] | 427.6 |
| C-C | C=[C]C + [CH2]OC(=S)Cc1ccco1 | 413.8 |
| C-O | [CH2]C(=C)C + [O]C(=S)Cc1ccco1 | 207.4 |
| C-O | C=C(C)C[O] + S=[C]Cc1ccco1 | 405.3 |
| C-C | C=C(C)CO[C]=S + [CH2]c1ccco1 | 306.3 |
| C-C | [CH2]C(=S)OCC(=C)C + [c]1ccco1 | 422.3 |
| C-H | [CH]=C(C)COC(=S)Cc1ccco1 + [H] | 470.9 |
| C-H | [CH2]C(=C)COC(=S)Cc1ccco1 + [H] | 374.6 |
| C-H | C=C(C)[CH]OC(=S)Cc1ccco1 + [H] | 360.8 |
| C-H | C=C(C)COC(=S)[CH]c1ccco1 + [H] | 324.7 |
| C-H | C=C(C)COC(=S)Cc1[c]cco1 + [H] | 502.4 |
| C-H | C=C(C)COC(=S)Cc1c[c]co1 + [H] | 501.5 |
| C-H | C=C(C)COC(=S)Cc1cc[c]o1 + [H] | 501.5 |

C=CCC(=S)OC:

| bond | radicals formed | bond dissociation enthalpy (kJ/mol) |
| --- | --- | --- |
| C-C | [CH]=C + [CH2]C(=S)OC | 374.1 |
| C-C | [CH2]C=C + CO[C]=S | 312.4 |
| C-O | C=CC[C]=S + C[O] | 398.6 |
| C-O | C=CCC([O])=S + [CH3] | 263.8 |
| C-H | [CH]=CCC(=S)OC + [H] | 466.7 |
| C-H | C=[C]CC(=S)OC + [H] | 454.6 |
| C-H | C=C[CH]C(=S)OC + [H] | 325.5 |
| C-H | [CH2]OC(=S)CC=C + [H] | 416.3 |

C=CCC(=S)OCc1ccco1:

| bond | radicals formed | bond dissociation enthalpy (kJ/mol) |
| --- | --- | --- |
| C-C | [CH]=C + [CH2]C(=S)OCc1ccco1 | 374.9 |
| C-C | [CH2]C=C + S=[C]OCc1ccco1 | 309.4 |
| C-O | C=CC[C]=S + [O]Cc1ccco1 | 400.0 |
| C-O | C=CCC([O])=S + [CH2]c1ccco1 | 200.4 |
| C-C | [CH2]OC(=S)CC=C + [c]1ccco1 | 461.5 |
| C-H | [CH]=CCC(=S)OCc1ccco1 + [H] | 466.7 |
| C-H | C=[C]CC(=S)OCc1ccco1 + [H] | 458.4 |
| C-H | C=C[CH]C(=S)OCc1ccco1 + [H] | 325.3 |
| C-H | C=CCC(=S)O[CH]c1ccco1 + [H] | 359.9 |
| C-H | C=CCC(=S)OCc1[c]cco1 + [H] | 503.2 |
| C-H | C=CCC(=S)OCc1c[c]co1 + [H] | 502.4 |
| C-H | C=CCC(=S)OCc1cc[c]o1 + [H] | 501.0 |